**Bond dissociation enthalpy by substituent (calculated, gas phase, 298.15 K, ±2 kJ/mol)**

| substituent | molecule | product | bond dissociation enthalpy (kJ/mol) |
| --- | --- | --- | --- |
| isopropenyl | C=C(C)C(Cl)CCS(C)(=O)=O | C=C(C)[CH]Cl + [CH2]CS(C)(=O)=O | 314 |
| 4-methylphenyl | Cc1ccc(C(Cl)CCS(C)(=O)=O)cc1 | Cc1ccc([CH]Cl)cc1 + [CH2]CS(C)(=O)=O | 322 |
| phenyl | CS(=O)(=O)CCC(Cl)c1ccccc1 | [CH2]CS(C)(=O)=O + Cl[CH]c1ccccc1 | 322 |
| 4-fluorophenyl | CS(=O)(=O)CCC(Cl)c1ccc(F)cc1 | [CH2]CS(C)(=O)=O + Fc1ccc([CH]Cl)cc1 | 323 |
| amino | CS(=O)(=O)CCC(N)Cl | [CH2]CS(C)(=O)=O + N[CH]Cl | 363 |
| H | CS(=O)(=O)CCCCl | [CH2]CS(C)(=O)=O + [CH2]Cl | 368 |
| fluoromethyl | CS(=O)(=O)CCC(Cl)CF | [CH2]CS(C)(=O)=O + FC[CH]Cl | 368 |
| methoxy | COC(Cl)CCS(C)(=O)=O | CO[CH]Cl + [CH2]CS(C)(=O)=O | 372 |